Electron affinities of radicals, computed (gas phase, 298.15 K, from a machine-learned potential, ±0.5 kcal/mol)

radical: anion, electron affinity (kcal/mol)
CCCC([O])CC1CC1: CCCC([O-])CC1CC1, 48.3